Relaxed molecules, calculated positions (bohr). Atoms in the order of the SMILES, hydrogens last

**CC(C)(C)C=C=CCCC#N**

Double bonds: C5=C6, C6=C7
Triple bond: C10#N11

Angles: C1–C2–C3 110°, C1–C2–C4 110°, C1–C2–C5 112°, C3–C2–C4 109°, C3–C2–C5 108°, C4–C2–C5 108°, C2–C5–C6 126°, C5–C6–C7 180°, C6–C7–C8 125°, C7–C8–C9 114°, C8–C9–C10 113°, C9–C10–N11 179°

26
CC(C)(C)C=C=CCCC#N
C -2.368 1.944 -2.004
C -2.799 -0.694 -0.939
C -1.991 -2.683 -2.879
C -5.600 -1.049 -0.316
C -1.307 -1.116 1.466
C 0.344 0.439 2.452
C 1.993 1.994 3.445
C 4.795 1.926 2.950
C 5.627 -0.176 1.159
C 4.828 0.268 -1.451
N 4.237 0.644 -3.520
H -3.492 2.196 -3.713
H -2.929 3.386 -0.642
H -0.390 2.236 -2.492
H -3.153 -2.527 -4.575
H -0.021 -2.422 -3.416
H -2.225 -4.587 -2.121
H -5.955 -2.925 0.467
H -6.231 0.353 1.056
H -6.737 -0.843 -2.023
H -1.680 -2.880 2.452
H 1.338 3.429 4.755
H 5.778 1.660 4.744
H 5.412 3.751 2.211
H 4.846 -1.982 1.769
H 7.679 -0.339 1.164

**Clc1ccc([C@@H]2C=CCC2)cc1**

Double bond: C7=C8
Aromatic bonds: C2:C3, C2:C12, C3:C4, C4:C5, C5:C11, C11:C12

Angles: Cl1–C2–C3 119°, Cl1–C2–C12 120°, C3–C2–C12 121°, C2–C3–C4 119°, C3–C4–C5 121°, C4–C5–C6 120°, C4–C5–C11 118°, C6–C5–C11 121°, C5–C6–C7 114°, C5–C6–C10 114°, C7–C6–C10 102°, C6–C7–C8 112°, C7–C8–C9 112°, C8–C9–C10 103°, C6–C10–C9 106°, C5–C11–C12 121°, C2–C12–C11 119°

23
Clc1ccc([C@@H]2C=CCC2)cc1
Cl -9.441 -1.747 0.660
C -6.204 -1.428 0.276
C -4.859 0.139 1.898
C -2.268 0.386 1.578
C -0.998 -0.907 -0.338
C 1.812 -0.581 -0.675
C 3.322 -0.833 1.736
C 5.111 0.932 1.923
C 5.134 2.656 -0.338
C 2.575 2.090 -1.597
C -2.395 -2.468 -1.930
C -4.994 -2.740 -1.641
H -5.836 1.140 3.384
H -1.214 1.597 2.845
H 2.457 -2.007 -2.028
H 2.990 -2.335 3.079
H 6.458 1.068 3.452
H 5.342 4.645 0.162
H 6.717 2.181 -1.577
H 1.170 3.433 -0.917
H 2.626 2.222 -3.649
H -1.442 -3.494 -3.423
H -6.068 -3.951 -2.882

**O=[N+]([O-])[C@H]1CC[C@@H](F)CC1**

Double bond: O1=N2

Angles: O1–N2–O3 125°, O1–N2–C4 117°, O3–N2–C4 118°, N2–C4–C5 109°, N2–C4–C10 109°, C5–C4–C10 111°, C4–C5–C6 110°, C5–C6–C7 112°, C6–C7–F8 108°, C6–C7–C9 112°, F8–C7–C9 108°, C7–C9–C10 112°, C4–C10–C9 110°

C7 [C@@H]: H16, F8, C9 clockwise seen from C6

20
O=[N+]([O-])[C@H]1CC[C@@H](F)CC1
O 3.048 -3.762 -2.993
N 2.989 -1.481 -3.342
O 4.178 -0.357 -4.971
C 1.328 0.056 -1.633
C -1.396 -0.814 -1.912
C -3.087 0.738 -0.167
C -2.195 0.611 2.550
F -2.482 -1.876 3.398
C 0.562 1.337 2.826
C 2.247 -0.216 1.078
H 1.565 1.986 -2.305
H -1.502 -2.807 -1.409
H -2.006 -0.615 -3.869
H -3.089 2.721 -0.745
H -5.029 0.066 -0.276
H -3.381 1.781 3.761
H 0.738 3.349 2.394
H 1.139 1.077 4.785
H 2.165 -2.203 1.602
H 4.204 0.406 1.229